**Enthalpies of isomers (calculated, gas phase, 298.15 K, from a machine-learned potential, ±0.5 kcal/mol)**

C8H12FNSi:

isomer                  relative enthalpy (kcal/mol)
C[Si](C)(C)c1ccc(F)cn1  9.4
C[Si](C)(C)c1ncccc1F    8.6
C[Si](C)(C)c1cccnc1F    0.0
Nc1ccc(C[SiH2]CF)cc1    29.4

C9H12O5:

isomer                                 relative enthalpy (kcal/mol)
COC(=O)CC(=O)OC(=O)CC1CC1              27.5
COC(=O)[C@@H]1CCC(=O)[C@@H](C(=O)O)C1  0.0
C=C[C@@H](CC(=O)O)OC(=O)CC(C)=O        15.9
C=C(CO/C=C/C(=O)OC)C(=O)OC             46.4
CC(=O)CC(=O)CCC(=O)CC(=O)O             8.5
CC(=O)CCC(=O)C(=O)CCC(=O)O             9.9
CC(=O)OC/C=C/C(=O)COC(C)=O             23.5
COC(=O)C(=O)CCC(=O)CC(C)=O             24.9

C5H7N3:

isomer              relative enthalpy (kcal/mol)
N#CCC1=NNCC1        18.5
NCc1cccnn1          17.1
C[C@@](N)(C#N)CC#N  0.0